Distorted molecules: calculated positions (Å) and forces (eV/Å, ±0.009); atoms in the order of the SMILES, hydrogens last

**COC(=O)CC#CC(F)(F)F**

Energy above the relaxed shape: 1.660 eV

C1: at (-2.701, 2.109, -0.307); force (-4.184, -1.768, 4.675)
O2: at (-1.718, 1.510, 0.625); force (-3.295, 2.664, -0.376)
C3: at (-0.944, 0.725, 0.018); force (2.646, -2.531, -5.257)
O4: at (-0.963, 0.449, -1.241); force (0.093, 0.935, 5.119)
C5: at (0.067, 0.233, 1.042); force (0.048, -0.747, 0.409)
C6: at (1.009, -0.698, 0.488); force (5.072, -4.480, -3.037)
C7: at (1.866, -1.509, -0.018); force (-7.021, 6.287, 4.536)
C8: at (2.767, -2.382, -0.548); force (6.543, 0.718, -0.322)
F9: at (3.771, -2.810, 0.364); force (-1.602, 0.756, -0.790)
F10: at (2.323, -3.425, -1.073); force (-1.508, -2.749, -1.534)
F11: at (3.520, -1.681, -1.509); force (-0.789, -0.880, 0.719)
H12: at (-3.400, 2.762, 0.350); force (1.378, -1.214, -0.919)
H13: at (-2.304, 2.688, -0.998); force (2.402, 2.369, -3.041)
H14: at (-3.338, 1.331, -0.778); force (0.736, 0.343, 0.411)
H15: at (0.604, 1.050, 1.558); force (-0.457, -0.159, -0.441)
H16: at (-0.473, -0.332, 1.821); force (-0.063, 0.454, -0.151)

**O=C(O)C[C@@H](CO)OC(F)(F)F**

Energy above the relaxed shape: 1.873 eV

O1: at (2.572, 0.456, 0.039); force (0.885, -0.871, -0.671)
C2: at (1.974, 0.187, -0.961); force (-2.646, 1.507, -1.987)
O3: at (2.399, -0.284, -2.203); force (0.670, 0.358, 2.461)
C4: at (0.478, 0.589, -1.153); force (-0.371, -4.014, 1.823)
C5: at (-0.206, 0.411, 0.289); force (-4.426, -2.494, -6.956)
C6: at (-1.657, 0.995, 0.244); force (-0.176, -5.784, -1.766)
O7: at (-2.495, 0.322, -0.916); force (2.043, 4.308, 1.519)
O8: at (-0.264, -1.063, 0.519); force (-0.312, 3.515, -3.959)
C9: at (-0.122, -1.352, 1.723); force (-0.987, -3.453, 4.689)
F10: at (1.034, -1.114, 2.274); force (1.493, 0.621, 0.148)
F11: at (-1.021, -0.803, 2.602); force (-0.025, 0.192, -0.739)
F12: at (-0.317, -2.692, 1.805); force (0.006, 0.167, 0.222)
H13: at (3.342, -0.401, -2.053); force (0.432, -0.259, -0.474)
H14: at (0.392, 1.566, -1.525); force (-0.029, 1.357, -0.360)
H15: at (-0.013, -0.147, -1.883); force (0.643, 1.257, 1.098)
H16: at (0.329, 0.861, 0.949); force (3.445, 2.515, 4.455)
H17: at (-1.574, 1.925, -0.091); force (0.027, 4.045, -0.931)
H18: at (-2.173, 0.844, 1.163); force (-0.395, 0.157, 0.539)
H19: at (-2.563, -0.550, -0.668); force (-0.276, -3.124, 0.888)